Enthalpies of homolysis of CC(=O)OCC(=O)F (computed, gas phase, 298.15 K, machine-learned potential, ±0.5 kcal/mol)

bond,radicals formed,enthalpy of homolysis (kcal/mol)
C-C,methyl radical ([CH3]) + O=[C]OCC(=O)F,97.1
C-O,acetyl radical (C[C]=O) + [O]CC(=O)F,101.7
C-O,CC([O])=O + [CH2]C(=O)F,81.7
C-C,[CH2]OC(C)=O + O=[C]F,92.8
C-F,CC(=O)OC[C]=O + fluorine atom ([F]),120.7
C-H,[CH2]C(=O)OCC(=O)F + hydrogen atom ([H]),98.8
C-H,CC(=O)O[CH]C(=O)F + hydrogen atom ([H]),92.0